## Geometry, calculated (gas phase, Å, at the energy minimum)

22
C7H13NO
H -1.194 -1.285 1.652
C 0.987 -1.216 -0.701
H -2.919 1.690 -2.022
C -2.235 0.051 -1.442
C -0.363 -0.629 1.907
C 2.144 -1.041 -1.336
N -2.082 1.298 -1.605
H 1.971 0.696 1.169
H -3.122 -0.527 -1.691
H 2.383 -0.101 -1.815
H -0.578 -0.169 2.871
H 0.159 0.667 -1.267
H -1.033 1.095 0.822
H 1.191 2.092 0.418
H 0.757 -2.167 -0.236
H 0.533 -1.239 2.025
C -0.156 0.445 0.846
C 1.064 1.301 1.157
O -1.301 -0.757 -0.932
C -0.042 -0.142 -0.564
H 2.879 -1.830 -1.392
H 0.959 1.768 2.136

Structure: C=C[C@@H](OC=N)C(C)C

29
C9H14F3NO2
O 1.855 -1.248 -0.275
H 1.371 -1.390 -2.254
H 3.658 0.492 -0.163
F -3.231 0.217 2.113
H 2.412 1.676 -0.619
F -3.210 2.262 1.433
H 0.624 -2.874 -0.576
C -0.794 -0.442 -0.928
H 0.285 0.779 -2.170
C -0.491 -1.265 0.323
H -2.795 0.069 -0.354
C 0.782 -2.071 0.154
C -2.432 1.276 1.901
N 0.428 0.267 -1.308
H 3.935 1.586 -1.538
H 0.587 0.112 1.595
C -0.438 -0.220 1.447
H -1.934 1.417 -1.101
C 1.560 -0.618 -1.492
C 3.190 1.013 -0.995
C -1.306 0.961 0.958
H -1.180 -1.073 -1.740
O 2.659 0.081 -1.935
C -1.824 0.561 -0.436
F -1.981 1.666 3.101
H 1.101 -2.521 1.093
H -1.324 -1.952 0.489
H -0.709 1.868 0.891
H -0.798 -0.630 2.389

Structure: CO[C@@H]1N[C@@H]2C[C@@H](C(F)(F)F)C[C@@H]2CO1

29
C9H14F3NO2
H 2.057 1.027 4.098
F -0.700 -2.006 -4.022
C -1.192 -1.415 -1.795
H 0.866 -0.147 2.436
C 1.292 0.520 1.669
H 0.890 -0.838 -2.101
C -0.906 1.152 1.026
H -0.152 -1.391 0.696
C 0.302 -1.423 -1.391
C 2.403 1.722 3.327
O 2.485 1.068 2.071
C -1.372 -1.132 -3.261
H 3.408 2.052 3.567
H 0.720 -2.424 -1.350
H -1.518 2.047 0.934
H -0.290 1.104 -1.007
H -2.491 -0.823 -0.149
F -0.940 0.093 -3.597
C -0.724 0.410 -0.278
H -2.549 0.304 -1.497
C -1.888 -0.334 -0.915
N 1.549 -0.258 0.489
H -1.641 -2.393 -1.631
H -1.365 0.492 1.775
H 2.030 0.339 -0.177
O 0.372 1.592 1.473
F -2.660 -1.203 -3.623
H 1.732 2.577 3.283
C 0.282 -0.711 -0.050

Structure: CO[C@@H]1N[C@@H]2C[C@H](C(F)(F)F)C[C@H]2CO1

29
C9H14F3NO2
F 0.302 1.425 4.336
O -0.492 -0.174 -2.771
H -1.064 1.895 2.251
H 2.671 -0.109 -0.609
H 1.249 0.075 -3.881
H 0.985 -1.023 0.961
C 0.800 1.065 1.451
H -1.329 -1.085 1.852
H 1.650 1.022 2.129
H 1.417 0.913 -1.345
F -1.539 0.308 4.246
H -0.174 -2.182 -2.497
H -1.889 -1.329 -1.093
C -0.557 0.933 2.199
H -0.278 0.620 -4.615
H -2.448 0.188 1.353
C -0.083 -1.243 -1.947
C -0.366 0.504 3.628
C 0.766 -0.082 0.451
N -0.927 -1.282 -0.780
H 0.099 -1.114 -4.523
C 0.191 -0.152 -4.012
C 1.604 -0.019 -0.801
F 0.326 -0.640 3.728
C -1.399 -0.094 1.402
O 1.272 -1.145 -1.621
H -0.927 0.818 -0.480
H 0.838 2.024 0.933
C -0.699 -0.116 0.055

Structure: CO[C@@H]1N[C@H]2C[C@@H](C(F)(F)F)C[C@@H]2CO1

20
C6H12O2
H -0.984 3.637 0.364
O -0.654 2.406 -1.198
H -0.125 2.141 0.795
H 2.711 -0.838 -0.050
H 1.957 -1.046 1.539
C -0.918 2.569 0.178
H 1.807 -2.306 0.318
H -1.864 2.092 0.453
O -0.572 -0.813 0.602
H 1.567 0.602 -1.478
C 1.839 -1.227 0.469
H -0.684 -2.852 0.222
H -1.507 0.524 -1.227
C 0.612 0.337 -1.046
H -0.592 1.037 -2.658
H -0.058 -2.418 1.831
C 0.608 -0.553 -0.047
C -0.603 1.035 -1.570
C -0.767 -2.144 1.049
H -1.773 -2.182 1.453

Structure: COC/C=C(/C)OC

27
C11H10FNO2S2
C -1.734 0.729 -1.344
C -0.932 -1.358 -0.188
N 2.552 -3.024 2.104
C -1.891 4.200 0.155
C -2.052 3.583 1.361
F -0.207 -3.280 0.933
C 1.425 -1.878 -0.021
C 0.096 -2.177 0.240
H -2.173 4.036 2.330
H -1.621 3.547 -1.948
H 3.368 -2.670 2.580
C 0.703 0.115 -1.162
H 0.941 1.021 -1.703
S 2.721 -2.960 0.478
H -1.866 5.271 0.033
C 1.724 -0.717 -0.728
H -1.557 1.042 -2.373
S -2.038 1.877 1.205
H 2.760 -0.486 -0.926
C -1.822 1.967 -0.501
C -0.630 -0.199 -0.899
H -1.952 -1.632 0.039
C -1.757 3.269 -0.913
H -2.684 0.193 -1.328
O 3.948 -2.287 0.201
O 2.435 -4.252 -0.049
H 2.245 -3.930 2.423

Structure: NS(=O)(=O)c1ccc(Cc2cccs2)cc1F